Proton affinities (calculated, gas phase, 298.15 K, ±2 kJ/mol)

**NNc1ccncn1**

ion formed,atom,proton affinity (kJ/mol)
NNc1cc[nH+]cn1,N,964
NNc1ccnc[nH+]1,N,941
[NH3+]Nc1ccncn1,N,875
N[NH2+]c1ccncn1,N,834

**NNc1ccnn1C(=O)OC1CCC(C(=O)O)C1**

ion formed,atom,proton affinity (kJ/mol)
NNc1cc[nH+]n1C(=O)OC1CCC(C(=O)O)C1,N,991
N[NH2+]c1ccnn1C(=O)OC1CCC(C(=O)O)C1,N,908
[NH3+]Nc1ccnn1C(=O)OC1CCC(C(=O)O)C1,N,896